Tautomeric equilibria, computed (gas phase, 298.15 K, from a machine-learned potential, ±2 kJ/mol):

tautomer A,tautomer B,ΔH (A to B) (kJ/mol),ΔG (A to B) (kJ/mol)
C=CC(NC=CCC(C)=O)B(O)O,C=CC(N=CCC=C(C)O)B(O)O,32.7,30.9
C=CC(NC=CCC(C)=O)B(O)O,C=CC(N=CCCC(=C)O)B(O)O,30.1,32.2
C=CC(NC=CCC(C)=O)B(O)O,C=CC(N=CCCC(C)=O)B(O)O,-6.6,-9.5
C=CC(NC=CCC(C)=O)B(O)O,C=CC(NC=CCC(=C)O)B(O)O,54.5,55.7
N=C(CN)CCC(=O)O,NCC(N)=CC=C(O)O,85.8,87.4
N=C(CN)CCC(=O)O,N=C(CN)CC=C(O)O,85.8,86.2
N=C(CN)CCC(=O)O,N=CC(N)CCC(=O)O,14.9,11.1
N=C(CN)CCC(=O)O,NCC(N)=CCC(=O)O,20.0,16.5
CCc1cccc(C(=O)CCl)c1,CCc1cccc(C(O)=CCl)c1,26.8,27.6
OB(O)C1=NOCC1,OB(O)C1=CCON1,75.1,74.8